Computed conformers (gas phase, atoms numbered as in the SMILES, hydrogens last, from a machine-learned potential, ±0.004 eV)

N#C[C@H]1CCCO[C@H]1CNc1ccccc1:

conformer: shape, energy above the lowest (eV)
1: O7-C8-C9-N10 178°; C8-C9-N10-C11 91°; C9-N10-C11-C12 -17°; C2 on C3 axial; C9 on C8 equatorial, 0.000
2: O7-C8-C9-N10 -61°; C8-C9-N10-C11 178°; C9-N10-C11-C12 -166°; C2 on C3 axial; C9 on C8 equatorial, 0.011
3: O7-C8-C9-N10 -176°; C8-C9-N10-C11 -145°; C9-N10-C11-C12 -140°; C2 on C3 axial; C9 on C8 equatorial, 0.057
4: O7-C8-C9-N10 -172°; C8-C9-N10-C11 -172°; C9-N10-C11-C12 25°; C2 on C3 axial; C9 on C8 equatorial, 0.080
5: O7-C8-C9-N10 -51°; C8-C9-N10-C11 170°; C9-N10-C11-C12 -161°; C2 on C3 equatorial; C9 on C8 axial, 0.090

N#C[C@H]1CCCO[C@@H]1CNc1ccccc1:

1: O7-C8-C9-N10 65°; C8-C9-N10-C11 66°; C9-N10-C11-C12 -155°; C2 on C3 equatorial; C9 on C8 equatorial, 0.000
2: O7-C8-C9-N10 -57°; C8-C9-N10-C11 179°; C9-N10-C11-C12 -160°; C2 on C3 equatorial; C9 on C8 equatorial, 0.007
3: O7-C8-C9-N10 -76°; C8-C9-N10-C11 105°; C9-N10-C11-C12 -29°; C2 on C3 equatorial; C9 on C8 equatorial, 0.047
4: O7-C8-C9-N10 -96°; C8-C9-N10-C11 68°; C9-N10-C11-C12 -166°; C2 on C3 equatorial; C9 on C8 equatorial, 0.080
5: O7-C8-C9-N10 71°; C8-C9-N10-C11 -107°; C9-N10-C11-C12 -151°; C2 on C3 equatorial; C9 on C8 equatorial, 0.105

N#C[C@H]1CCCOC[C@H]1C(=O)NC1CCC1:

1: C8-C9-C10-O11 23°; C9-C10-N12-C13 -172°; C10-N12-C13-C14 101°, 0.000
2: C8-C9-C10-O11 -148°; C9-C10-N12-C13 172°; C10-N12-C13-C14 163°; hydrogen bond N12-H···O7 2.20 Å, 0.067
3: C8-C9-C10-O11 26°; C9-C10-N12-C13 -171°; C10-N12-C13-C14 93°, 0.080
4: C8-C9-C10-O11 28°; C9-C10-N12-C13 -171°; C10-N12-C13-C14 105°, 0.083
5: C8-C9-C10-O11 -106°; C9-C10-N12-C13 178°; C10-N12-C13-C14 144°, 0.104